Relaxed molecules: calculated positions (Å); atoms in the order of the SMILES, hydrogens last

atom x y z
C1 2.455 -2.968 -0.593
C2 2.073 -1.578 -0.364
C3 1.781 -0.425 -0.161
C4 1.409 0.972 0.051
O5 1.606 1.309 1.414
C6 -0.038 1.247 -0.354
O7 -0.231 2.622 -0.087
C8 -1.022 0.386 0.428
C9 -2.453 0.710 0.072
N10 -3.335 -0.308 0.197
O11 -2.809 1.823 -0.295
H12 3.347 -3.024 -1.214
H13 1.656 -3.513 -1.091
H14 2.668 -3.463 0.354
H15 2.039 1.606 -0.582
H16 1.236 2.195 1.505
H17 -0.142 1.043 -1.425
H18 -1.183 2.777 -0.188
H19 -0.885 0.579 1.494
H20 -0.809 -0.668 0.252
H21 -3.052 -1.206 0.536
H22 -4.310 -0.117 0.052

Bonds of each atom but hydrogen, with their lengths:
C1: C2 1.460, H12 1.088, H13 1.088, H14 1.090
C2: C1 1.460, C3 1.207
C3: C2 1.207, C4 1.461
C4: C3 1.461, O5 1.418, C6 1.528, H15 1.095
O5: C4 1.418, H16 0.964
C6: C4 1.528, O7 1.414, C8 1.524, H17 1.095
O7: C6 1.414, H18 0.970
C8: C6 1.524, C9 1.510, H19 1.092, H20 1.090
C9: C8 1.510, N10 1.353, O11 1.225
N10: C9 1.353, H21 1.001, H22 1.004
O11: C9 1.225

Double bond: C9=O11
Triple bond: C2#C3

C4 [C@H]: H15, O5, C6 anticlockwise seen from C3
C6 [C@H]: H17, O7, C8 anticlockwise seen from C4

SMILES: CC#C[C@H](O)[C@H](O)CC(N)=O


atom x y z
C1 2.486 -2.174 2.609
C2 1.519 -1.655 1.580
O3 1.891 -1.037 0.606
C4 0.058 -1.971 1.814
C5 -0.897 -1.046 1.082
S6 -0.942 0.628 1.778
C7 0.087 1.569 0.607
C8 -0.418 1.527 -0.804
C9 0.276 0.808 -1.775
C10 -0.184 0.756 -3.090
C11 -1.344 1.432 -3.408
F12 -1.797 1.390 -4.673
C13 -2.062 2.154 -2.469
C14 -1.590 2.192 -1.164
H15 2.271 -3.217 2.842
H16 3.507 -2.068 2.255
H17 2.354 -1.605 3.530
H18 -0.087 -3.005 1.480
H19 -0.144 -1.965 2.887
H20 -0.642 -0.972 0.026
H21 -1.912 -1.432 1.153
H22 0.047 2.585 1.002
H23 1.112 1.216 0.659
H24 1.178 0.279 -1.498
H25 0.344 0.205 -3.854
H26 -2.966 2.668 -2.762
H27 -2.144 2.738 -0.412

Bonds of each atom but hydrogen, with their lengths:
C1: C2 1.504, H15 1.090, H16 1.086, H17 1.091
C2: C1 1.504, O3 1.212, C4 1.513
O3: C2 1.212
C4: C2 1.513, C5 1.518, H18 1.096, H19 1.092
C5: C4 1.518, S6 1.813, H20 1.089, H21 1.088
S6: C5 1.813, C7 1.821
C7: S6 1.821, C8 1.499, H22 1.091, H23 1.085
C8: C7 1.499, C9 1.393, C14 1.395
C9: C8 1.393, C10 1.394, H24 1.082
C10: C9 1.394, C11 1.380, H25 1.080
C11: C10 1.380, F12 1.344, C13 1.385
F12: C11 1.344
C13: C11 1.385, C14 1.388, H26 1.080
C14: C8 1.395, C13 1.388, H27 1.082

Double bond: C2=O3
Aromatic bonds: C8:C9, C8:C14, C9:C10, C10:C11, C11:C13, C13:C14

SMILES: CC(=O)CCSCc1ccc(F)cc1


atom x y z
C1 1.647 2.755 -0.026
C2 1.214 1.751 0.998
O3 1.983 1.217 1.767
C4 -0.271 1.416 1.114
O5 -0.455 0.408 2.070
C6 -0.903 0.972 -0.206
C7 -0.230 -0.300 -0.680
O8 0.898 -0.270 -1.124
C9 -1.001 -1.584 -0.532
C10 -0.177 -2.790 -0.963
C11 -0.940 -4.029 -0.817
N12 -1.566 -4.994 -0.696
H13 1.731 2.244 -0.985
H14 0.915 3.555 -0.128
H15 2.615 3.162 0.250
H16 -0.766 2.343 1.434
H17 0.410 0.297 2.493
H18 -0.774 1.742 -0.966
H19 -1.967 0.815 -0.038
H20 -1.305 -1.658 0.514
H21 -1.923 -1.505 -1.113
H22 0.134 -2.686 -2.000
H23 0.731 -2.857 -0.367

Bonds of each atom but hydrogen, with their lengths:
C1: C2 1.498, H13 1.090, H14 1.089, H15 1.086
C2: C1 1.498, O3 1.212, C4 1.527
O3: C2 1.212
C4: C2 1.527, O5 1.401, C6 1.529, H16 1.099
O5: C4 1.401, H17 0.969
C6: C4 1.529, C7 1.515, H18 1.090, H19 1.089
C7: C6 1.515, O8 1.213, C9 1.505
O8: C7 1.213
C9: C7 1.505, C10 1.523, H20 1.092, H21 1.093
C10: C9 1.523, C11 1.462, H22 1.088, H23 1.088
C11: C10 1.462, N12 1.157
N12: C11 1.157

Double bonds: C2=O3, C7=O8
Triple bond: C11#N12

C4 [C@H]: H16, O5, C6 anticlockwise seen from C2

SMILES: CC(=O)[C@H](O)CC(=O)CCC#N